Isomers, computed (isolated molecules, 298.15 K)

C6H10FN (±0.18 kcal/mol)

| isomer | enthalpy above the lowest of these (kcal/mol) |
| --- | --- |
| C=C(/C=C/CF)CN | 0.0 |
| C=C(/C=C\CF)CN | 2.8 |

C8H17NOS2 (±0.2 kcal/mol)

| isomer | enthalpy above the lowest of these (kcal/mol) |
| --- | --- |
| CO[C@H]1SC[C@@](N)(CC(C)C)S1 | 0.0 |
| CO[C@H]1SC[C@](N)(CC(C)C)S1 | 0.0 |

C6H7N5O3S2 (±0.7 kcal/mol)

| isomer | enthalpy above the lowest of these (kcal/mol) |
| --- | --- |
| NCc1nsnc1Oc1nsc(C(O)O)n1 | 0.0 |
| Cc1nc(Oc2n[nH]cc2S(N)(=O)=O)ns1 | 6.1 |

C11H21NO2S2 (±0.3 kcal/mol)

| isomer | enthalpy above the lowest of these (kcal/mol) |
| --- | --- |
| C=C(S)[C@H]1CCC[C@@H](S(C)(=O)=O)[C@H](CN)C1 | 0.0 |
| C=C(S)[C@H]1CCC[C@H](S(C)(=O)=O)[C@@H](CN)C1 | 0.8 |
| C=C(S)[C@H]1CCC[C@@H](S(C)(=O)=O)[C@@H](CN)C1 | 1.4 |
| C=C(S)[C@H]1CCC[C@H](S(C)(=O)=O)[C@H](CN)C1 | 2.1 |